Conformers (computed, gas phase, atoms numbered as in the SMILES, hydrogens last, machine-learned potential, ±0.4 kJ/mol)

C=C(CO/C=C\C1CC1)C(F)F:

conformer  shape                                                                                        ΔE (kJ/mol)
1          C1-C2-C3-O4 5°; C2-C3-O4-C5 79°; C3-O4-C5-C6 -169°; C5-C6-C7-C8 147°; C1-C2-C10-F11 124°     0.00
2          C1-C2-C3-O4 131°; C2-C3-O4-C5 -66°; C3-O4-C5-C6 146°; C5-C6-C7-C8 -141°; C1-C2-C10-F11 124°  1.07
3          C1-C2-C3-O4 -1°; C2-C3-O4-C5 177°; C3-O4-C5-C6 170°; C5-C6-C7-C8 -147°; C1-C2-C10-F11 120°   2.73
4          C1-C2-C3-O4 130°; C2-C3-O4-C5 -66°; C3-O4-C5-C6 162°; C5-C6-C7-C8 43°; C1-C2-C10-F11 127°    8.07
5          C1-C2-C3-O4 0°; C2-C3-O4-C5 -179°; C3-O4-C5-C6 -174°; C5-C6-C7-C8 44°; C1-C2-C10-F11 122°    8.61

C=C(CO/C=C/C1CC1)S(C)(=O)=O:

conformer  shape                                                                                       ΔE (kJ/mol)
1          C1-C2-C3-O4 -115°; C2-C3-O4-C5 -178°; C3-O4-C5-C6 0°; C5-C6-C7-C8 146°; C1-C2-S10-C11 108°  0.00
2          C1-C2-C3-O4 115°; C2-C3-O4-C5 179°; C3-O4-C5-C6 -1°; C5-C6-C7-C8 32°; C1-C2-S10-C11 -108°   1.76
3          C1-C2-C3-O4 -114°; C2-C3-O4-C5 -179°; C3-O4-C5-C6 0°; C5-C6-C7-C8 103°; C1-C2-S10-C11 108°  1.92
4          C1-C2-C3-O4 -8°; C2-C3-O4-C5 179°; C3-O4-C5-C6 1°; C5-C6-C7-C8 -101°; C1-C2-S10-C11 102°    5.06
5          C1-C2-C3-O4 -127°; C2-C3-O4-C5 76°; C3-O4-C5-C6 0°; C5-C6-C7-C8 102°; C1-C2-S10-C11 113°    5.30

C=C(CO/C=C\C1CC1)S(C)(=O)=O:

conformer  shape                                                                                          ΔE (kJ/mol)
1          C1-C2-C3-O4 118°; C2-C3-O4-C5 -68°; C3-O4-C5-C6 162°; C5-C6-C7-C8 -135°; C1-C2-S10-C11 -110°   0.00
2          C1-C2-C3-O4 119°; C2-C3-O4-C5 112°; C3-O4-C5-C6 -177°; C5-C6-C7-C8 -145°; C1-C2-S10-C11 -103°  2.30
3          C1-C2-C3-O4 118°; C2-C3-O4-C5 161°; C3-O4-C5-C6 160°; C5-C6-C7-C8 -150°; C1-C2-S10-C11 -107°   3.19
4          C1-C2-C3-O4 124°; C2-C3-O4-C5 -180°; C3-O4-C5-C6 -151°; C5-C6-C7-C8 120°; C1-C2-S10-C11 -103°  8.11
5          C1-C2-C3-O4 116°; C2-C3-O4-C5 110°; C3-O4-C5-C6 180°; C5-C6-C7-C8 32°; C1-C2-S10-C11 -103°     8.98